Enthalpies of homolysis (calculated, gas phase, 298.15 K, from a machine-learned potential, ±0.5 kcal/mol)

**C=CC1CCC(C2CC2)CC1**

| bond | radicals formed | enthalpy of homolysis (kcal/mol) |
| --- | --- | --- |
| C-H | [CH]=CC1CCC(C2CC2)CC1 + hydrogen atom, [H] | 111.3 |
| C-H | C=CC1CCC(C2[CH]C2)CC1 + hydrogen atom, [H] | 108.8 |
| C-H | C=[C]C1CCC(C2CC2)CC1 + hydrogen atom, [H] | 107.8 |
| C-H | C=CC1CCC([C]2CC2)CC1 + hydrogen atom, [H] | 106.5 |
| C-C | vinyl radical, [CH]=C + [CH]1CCC(C2CC2)CC1 | 100.0 |
| C-H | C=CC1[CH]CC(C2CC2)CC1 + hydrogen atom, [H] | 99.3 |
| C-H | C=CC1C[CH]C(C2CC2)CC1 + hydrogen atom, [H] | 99.2 |
| C-C | C=CC1CC[CH]CC1 + [CH]1CC1 | 98.4 |
| C-H | C=CC1CC[C](C2CC2)CC1 + hydrogen atom, [H] | 96.3 |
| C-H | C=C[C]1CCC(C2CC2)CC1 + hydrogen atom, [H] | 83.8 |

**CC(C)(C)c1cc(C(N)=O)on1**

| bond | radicals formed | enthalpy of homolysis (kcal/mol) |
| --- | --- | --- |
| C-H | CC(C)(C)c1[c]c(C(N)=O)on1 + hydrogen atom, [H] | 121.9 |
| N-H | CC(C)(C)c1cc(C([NH])=O)on1 + hydrogen atom, [H] | 115.4 |
| C-C | tert-butyl radical, C[C](C)C + NC(=O)c1c[c]no1 | 107.2 |
| C-C | CC(C)(C)c1c[c]on1 + N[C]=O | 107.1 |
| C-N | CC(C)(C)c1cc([C]=O)on1 + amino radical, [NH2] | 103.0 |
| C-H | [CH2]C(C)(C)c1cc(C(N)=O)on1 + hydrogen atom, [H] | 102.8 |
| C-C | methyl radical, [CH3] + C[C](C)c1cc(C(N)=O)on1 | 78.0 |

**CC(C)(C)CN(C=O)C[N+](=O)[O-]**

| bond | radicals formed | enthalpy of homolysis (kcal/mol) |
| --- | --- | --- |
| C-H | [CH2]C(C)(C)CN(C=O)C[N+](=O)[O-] + hydrogen atom, [H] | 101.5 |
| C-H | CC(C)(C)[CH]N(C=O)C[N+](=O)[O-] + hydrogen atom, [H] | 99.5 |
| C-N | [CH2]C(C)(C)C + O=C[N]C[N+](=O)[O-] | 98.2 |
| C-N | CC(C)(C)C[N]C[N+](=O)[O-] + formyl radical, [CH]=O | 94.9 |
| C-H | CC(C)(C)CN([C]=O)C[N+](=O)[O-] + hydrogen atom, [H] | 94.6 |
| C-N | CC(C)(C)C[N]C=O + [CH2][N+](=O)[O-] | 92.8 |
| C-H | CC(C)(C)CN([CH][N+](=O)[O-])C=O + hydrogen atom, [H] | 92.2 |
| C-C | methyl radical, [CH3] + C[C](C)CN(C=O)C[N+](=O)[O-] | 86.5 |
| C-C | tert-butyl radical, C[C](C)C + [CH2]N(C=O)C[N+](=O)[O-] | 82.9 |
| C-N | [CH2]N(C=O)CC(C)(C)C + O=[N+][O-] | 54.0 |